## Calculated bond strengths of CP(C)(=O)CC(F)F (gas phase, 298.15 K, from a machine-learned potential, ±0.02 eV)

bond	radicals formed	bond dissociation enthalpy (eV)
C-P	methyl radical, [CH3] + C[P](=O)CC(F)F	3.778
C-P	C[P](C)=O + [CH2]C(F)F	3.760
C-C	[CH2]P(C)(C)=O + F[CH]F	4.131
C-F	CP(C)(=O)C[CH]F + fluorine atom, [F]	5.218
C-H	[CH2]P(C)(=O)CC(F)F + hydrogen atom, [H]	4.476
C-H	CP(C)(=O)[CH]C(F)F + hydrogen atom, [H]	4.435
C-H	CP(C)(=O)C[C](F)F + hydrogen atom, [H]	4.397